**Geometry, computed (isolated molecules, Å, at the energy minimum)**

COC(=O)[C@@H]1CC[C@@H](N)[C@H](NC(=O)N[C@@]23CCCC[C@@H]2CCC3)O1, C17H29N3O4:

Rotational constants (GHz): 0.330, 0.188, 0.137

53
COC(=O)[C@@H]1CC[C@@H](N)[C@H](NC(=O)N[C@@]23CCCC[C@@H]2CCC3)O1
H 0.219 0.574 -5.437
C -0.628 0.603 3.085
N 0.249 -1.338 0.427
C 0.539 -2.903 2.353
C -0.018 -0.663 -2.240
C -1.156 4.314 -0.358
H -1.599 1.049 3.306
H 2.525 -1.078 1.766
C -1.005 -1.827 3.836
H -1.507 -3.519 2.605
H -2.004 -1.767 4.267
H -0.289 -1.587 4.629
H 1.009 -2.048 -4.415
H 0.519 -0.450 0.036
H -0.485 -3.954 3.983
C -0.815 -0.857 2.670
C 1.647 -0.619 2.223
H 1.565 0.231 -4.362
H 0.617 -3.582 1.507
C -0.681 -3.190 3.232
H -0.046 0.654 4.011
H -1.758 -1.779 -1.979
H 1.848 0.998 0.776
H -0.585 4.315 0.567
C -0.774 -1.942 -0.244
O 1.264 3.674 -1.151
H -0.422 -2.662 -3.952
H -0.874 5.178 -0.954
N 0.010 -1.879 -4.426
C -0.292 -0.632 -3.744
C 0.093 1.391 1.996
H 1.785 -0.685 3.304
H -1.684 -0.935 2.014
C 0.298 1.820 -3.663
H -1.360 -0.424 -3.865
H -0.734 2.161 -3.772
C 1.524 0.857 1.811
H -0.473 1.300 1.065
H 1.455 -2.996 2.942
H -2.220 4.316 -0.153
O -0.266 0.621 -1.648
C 0.502 0.497 -4.388
C 0.579 1.624 -2.180
H 2.218 1.443 2.414
O -1.565 -2.728 0.245
N -0.836 -1.630 -1.601
C 0.402 -1.435 1.882
O -0.909 3.105 -1.086
H 1.039 -0.916 -2.070
C 0.370 2.907 -1.405
H 1.631 1.348 -2.036
H 0.123 2.453 2.241
H 0.957 2.590 -4.065

COC(=O)[C@@H]1CC[C@@H](N)[C@H](NC(=O)N[C@@]23CCCC[C@H]2CCC3)O1, C17H29N3O4:

Rotational constants (GHz): 0.300, 0.205, 0.153

53
COC(=O)[C@@H]1CC[C@@H](N)[C@H](NC(=O)N[C@@]23CCCC[C@H]2CCC3)O1
N -1.336 -0.293 0.143
H -0.001 0.105 2.537
H 0.027 -4.282 0.781
C 2.476 2.557 -1.837
N -1.536 1.479 -1.327
C -0.165 1.430 -1.711
O -3.326 0.133 -0.899
C 2.885 0.932 2.690
C 0.612 -2.252 1.160
H 2.189 0.503 -1.265
H 3.820 0.393 2.561
C -2.113 -0.246 2.993
N -0.765 2.314 -3.894
H -2.491 -3.439 0.591
O 0.638 1.657 -0.552
H -3.324 -1.937 2.331
H 3.097 1.943 3.026
C -1.792 -1.451 0.917
C 2.801 1.565 0.452
H -0.530 -2.260 -1.431
H -0.513 1.482 -4.416
H 2.237 0.419 3.392
H -2.189 0.825 2.812
H 1.373 -2.559 1.881
H -0.115 3.455 -2.295
O 3.898 2.051 0.543
H -1.074 -3.925 -1.383
H 2.368 3.539 -1.373
C -2.153 0.397 -0.695
C 1.620 2.463 -3.096
H -0.233 -1.033 3.854
H -2.529 -0.432 3.982
C -2.109 -2.613 -0.017
C -0.664 -1.850 1.878
H -3.669 -0.459 1.431
H -1.043 -2.742 2.392
C -2.880 -1.033 1.908
O 2.158 0.964 1.454
C 2.015 1.507 -0.844
C -0.847 -3.060 -0.757
H 0.114 0.436 -2.105
H 1.193 -3.666 -0.376
H 1.858 3.274 -3.785
H 3.531 2.414 -2.061
H -0.691 3.094 -4.533
C 0.302 -3.399 0.195
H -0.467 0.155 0.388
H -2.127 1.857 -2.054
H 1.027 -1.400 0.615
C 0.131 2.497 -2.760
C -0.635 -0.708 2.895
H 1.835 1.525 -3.618
H -2.892 -2.327 -0.718

COC(=O)[C@@H]1CC[C@@H](N)[C@@H]2C[C@](F)(OC3CCCC3)[C@@H]21, C15H24FNO3:

Rotational constants (GHz): 0.436, 0.324, 0.269

44
COC(=O)[C@@H]1CC[C@@H](N)[C@@H]2C[C@](F)(OC3CCCC3)[C@@H]21
C 2.108 1.509 -1.811
C 0.946 0.858 -2.576
H -1.598 -3.761 -1.766
C -0.274 1.266 -1.768
H -2.013 -0.587 1.905
H 1.339 -3.654 0.217
H -1.374 -4.572 -0.378
O 1.822 0.866 2.015
H 0.127 -3.591 1.492
F -2.147 1.324 0.305
C -0.492 -2.732 -0.383
C 1.172 -1.721 1.168
H -0.718 3.150 3.372
H 2.951 1.728 -2.463
H 1.572 -1.157 0.324
C -0.003 2.733 -1.460
C 0.150 2.649 2.960
C 0.685 0.511 2.191
H 1.693 2.771 -0.093
H 0.460 3.123 2.032
H -0.621 3.093 -0.642
H -2.083 -1.023 -1.779
C -1.434 0.174 0.012
C 1.509 2.783 -1.166
C -1.220 -0.786 1.186
H 1.037 -0.223 -2.671
H 1.957 3.691 -1.565
C -1.648 -1.946 0.240
H 0.979 2.665 3.663
O -0.229 0.504 -0.548
H -3.333 -0.730 -0.539
H 0.856 1.285 -3.576
H -2.350 -2.650 0.688
C 0.135 -0.868 1.894
H -0.243 3.319 -2.350
H -0.022 -2.110 -1.149
C -2.272 -0.894 -0.714
H -1.225 1.090 -2.273
H 2.006 -1.911 1.843
C 0.570 -3.025 0.663
O -0.267 1.305 2.708
H -0.054 -1.327 2.871
N -0.915 -3.964 -1.046
H 2.460 0.836 -1.031

COC(=O)[C@@H]1CC[C@@H](N)[C@@H]2C[C@](F)(OC3CCCC3)[C@H]21, C15H24FNO3:

Rotational constants (GHz): 0.467, 0.264, 0.196

44
COC(=O)[C@@H]1CC[C@@H](N)[C@@H]2C[C@](F)(OC3CCCC3)[C@H]21
H -2.387 0.391 4.014
O -0.564 -0.114 1.767
H 1.131 -2.103 1.742
C -1.967 1.744 2.373
H -1.648 3.678 -2.575
H -3.733 1.445 3.625
C 0.989 0.328 -1.558
F 1.237 1.191 1.423
C 1.593 -0.654 -2.588
C -2.924 0.860 3.192
C 0.895 -0.474 -0.278
H 1.788 -0.128 -3.524
H 1.631 1.198 -1.417
C -1.511 0.840 1.240
H 3.682 -0.604 -2.041
H -3.140 -1.209 2.545
H 4.021 -3.138 0.445
H -1.125 2.127 2.946
H -4.527 -0.221 2.131
H 2.294 -0.939 2.456
C 1.662 -1.163 1.601
O -1.290 0.041 -2.273
C -2.780 0.098 0.857
H -2.577 -0.777 0.243
C 0.666 -0.063 1.193
H 0.226 -1.324 -0.447
O -0.451 2.117 -2.136
C -0.368 0.781 -2.031
H 0.830 -1.406 -2.800
C -1.736 2.598 -2.549
C 2.252 -1.014 0.178
C -3.442 -0.220 2.207
H 2.053 -2.878 -0.848
H -3.407 0.775 0.272
C 2.781 -2.064 -0.771
H -1.989 2.206 -3.530
H -2.501 2.593 1.942
N 4.070 -2.663 -0.447
H 2.965 -0.183 0.201
H 4.772 -1.939 -0.351
H -2.498 2.289 -1.837
C 2.883 -1.348 -2.125
H 3.199 -2.063 -2.884
H -1.052 1.389 0.419

COC(=O)[C@@H]1CC[C@@H](N)NC1, C7H14N2O2:

Rotational constants (GHz): 3.074, 0.546, 0.491

25
COC(=O)[C@@H]1CC[C@@H](N)NC1
H 1.791 0.206 0.692
H -1.889 0.651 0.161
C -0.561 3.408 -2.299
H -0.311 -0.381 -1.427
H 0.281 3.460 -2.984
H -0.393 4.100 -1.479
O 1.350 2.249 -0.949
H 0.591 -1.204 2.337
C -1.147 -1.157 1.090
H -1.488 3.638 -2.812
N -0.066 -3.126 2.006
C 0.169 -1.790 1.507
C 1.372 -0.425 -0.103
H 0.784 -3.525 2.381
C 0.089 0.217 -0.605
N 1.069 -1.779 0.351
H -1.814 -1.134 1.951
O -0.717 2.075 -1.803
H -0.584 0.909 1.313
C -0.947 0.243 0.524
H -1.602 -1.800 0.332
H 2.111 -0.476 -0.902
C 0.344 1.607 -1.122
H 1.930 -2.249 0.603
H -0.360 -3.719 1.239